Conformers, calculated (gas phase, atoms numbered as in the SMILES, hydrogens last, ±0.1 kcal/mol)

O=C1[C@@H](OC(F)(F)F)CC[C@@H]1c1ccc(F)cc1

{"conformer": "1", "shape": "C2-C3-O4-C5 -151°; C3-O4-C5-F6 -58°; C10-C11-C12-C13 106°", "delta_e_kcal_per_mol": 0.00}
{"conformer": "2", "shape": "C2-C3-O4-C5 -119°; C3-O4-C5-F6 -61°; C10-C11-C12-C13 -175°", "delta_e_kcal_per_mol": 0.04}
{"conformer": "3", "shape": "C2-C3-O4-C5 -110°; C3-O4-C5-F6 59°; C10-C11-C12-C13 -5°", "delta_e_kcal_per_mol": 1.47}
{"conformer": "4", "shape": "C2-C3-O4-C5 76°; C3-O4-C5-F6 80°; C10-C11-C12-C13 106°", "delta_e_kcal_per_mol": 1.49}

CN(/C=C/CC(=O)O)CCCO

{"conformer": "1", "shape": "C1-N2-C3-C4 3°; C3-C4-C5-C6 89°; C4-C5-C6-O7 -36°; C5-C6-O8-H20 177°; C1-N2-C9-C10 60°; hydrogen bond O12-H···O7 1.98 Å", "delta_e_kcal_per_mol": 0.00}
{"conformer": "2", "shape": "C1-N2-C3-C4 -165°; C3-C4-C5-C6 -115°; C4-C5-C6-O7 -1°; C5-C6-O8-H20 179°; C1-N2-C9-C10 62°; hydrogen bond O12-H···O7 1.99 Å", "delta_e_kcal_per_mol": 0.97}
{"conformer": "3", "shape": "C1-N2-C3-C4 -8°; C3-C4-C5-C6 121°; C4-C5-C6-O7 15°; C5-C6-O8-H20 -178°; C1-N2-C9-C10 72°", "delta_e_kcal_per_mol": 2.58}
{"conformer": "4", "shape": "C1-N2-C3-C4 141°; C3-C4-C5-C6 131°; C4-C5-C6-O7 14°; C5-C6-O8-H20 -178°; C1-N2-C9-C10 145°", "delta_e_kcal_per_mol": 3.52}
{"conformer": "5", "shape": "C1-N2-C3-C4 166°; C3-C4-C5-C6 109°; C4-C5-C6-O7 -150°; C5-C6-O8-H20 177°; C1-N2-C9-C10 -63°", "delta_e_kcal_per_mol": 3.59}